Arch cut from lithium fluoride, Li20F20, computed

Root-mean-square spreads of the atoms along three axes (Å): as cut 4.6 × 2.5 × 1.0, relaxed 5.3 × 1.9 × 1.0

Energy released: 4.3 eV, ±2%

As cut (Å):
F -5.94 -1.98 -1.97
Li -5.90 -1.94 -0.01
F -5.94 -1.92 2.00
Li -5.84 -1.95 3.92
F -5.91 -1.99 5.90
Li -5.92 0.00 -1.95
F -5.88 -0.01 -0.00
Li -5.88 -0.00 1.97
F -5.86 -0.00 3.90
Li -5.88 0.01 5.84
F -3.90 -1.97 3.90
Li -3.91 -1.94 5.90
Li -3.92 -0.05 3.94
F -3.94 -0.01 5.88
Li -1.95 -1.98 3.92
F -1.97 -1.97 5.90
F -1.95 -0.00 3.91
Li -1.95 0.01 5.89
F 0.03 -1.98 3.90
Li -0.00 -1.95 5.89
Li 0.02 0.01 3.96
F -0.03 0.02 5.87
Li 1.95 -1.95 3.92
F 1.95 -1.94 5.87
F 1.96 -0.02 3.91
Li 1.97 -0.01 5.87
F 3.94 -1.93 3.95
Li 3.94 -1.97 5.86
Li 3.94 -0.03 3.94
F 3.88 -0.02 5.87
F 5.87 -1.94 -1.98
Li 5.86 -1.93 0.02
F 5.89 -1.95 1.97
Li 5.83 -1.97 3.95
F 5.90 -1.96 5.86
Li 5.86 -0.01 -1.99
F 5.88 0.00 -0.01
Li 5.84 0.01 1.95
F 5.87 -0.01 3.92
Li 5.90 0.03 5.88

Relaxed (Å):
F -8.95 -1.99 -0.30
Li -7.81 -1.94 1.01
F -6.63 -1.99 2.32
Li -5.43 -2.23 3.59
F -5.48 -1.91 5.37
Li -8.90 -0.31 -0.28
F -7.79 0.06 0.99
Li -6.61 -0.16 2.28
F -5.46 0.35 3.52
Li -5.41 -0.13 5.26
F -3.64 -1.90 3.44
Li -3.65 -1.85 5.40
Li -3.65 0.02 3.57
F -3.64 0.07 5.52
Li -1.82 -1.82 3.54
F -1.83 -1.96 5.47
F -1.82 0.12 3.49
Li -1.82 -0.02 5.42
F -0.01 -1.92 3.45
Li -0.01 -1.87 5.39
Li -0.01 0.02 3.58
F -0.01 0.06 5.52
Li 1.81 -1.83 3.54
F 1.81 -1.97 5.47
F 1.81 0.11 3.49
Li 1.81 -0.03 5.42
F 3.62 -1.91 3.44
Li 3.63 -1.87 5.40
Li 3.63 0.01 3.57
F 3.63 0.05 5.52
F 8.97 -2.02 -0.26
Li 7.81 -1.96 1.03
F 6.61 -2.01 2.32
Li 5.41 -2.25 3.58
F 5.46 -1.93 5.36
Li 8.93 -0.34 -0.24
F 7.80 0.03 1.00
Li 6.59 -0.18 2.28
F 5.45 0.34 3.52
Li 5.40 -0.15 5.26

Snowman cut from calcium oxide, Ca27O27, heated, 1.5 ps at each temperature

| temperature (K) | bonds left from before heating | pieces | outcome |
| --- | --- | --- | --- |
| 300 | 100% | 1 | holds its shape |
| 700 | 94% | 1 | holds its shape |
| 1100 | 86% | 1 | bends but holds |
| 1600 | 83% | 1 | rearranges |
| 2200 | 73% | 1 | rearranges |

Tree cut from germanium, Ge30H36, heated, 1.5 ps at each temperature

temperature (K): 300, 700, 1100, 1600, 2200
bonds left from before heating: 100%, 100%, 100%, 100%, 99%
pieces: 1, 1, 1, 1, 1
outcome: holds its shape, holds its shape, holds its shape, holds its shape, holds its shape